**Conformers (calculated, gas phase, atoms numbered as in the SMILES, hydrogens last, ±0.4 kJ/mol)**

CC(C)(C)[C@]1(NS(=O)(=O)c2cnc(N)s2)SCC[C@@H]1C(F)(F)F

conformer: shape | relative energy (kJ/mol)
1: C1-C2-C5-N6 65°; C2-C5-N6-S7 -177°; C5-N6-S7-O8 175°; N6-S7-C10-C11 -104°; N12-C13-N14-H35 15° | 0.00
2: C1-C2-C5-N6 63°; C2-C5-N6-S7 -179°; C5-N6-S7-O8 148°; N6-S7-C10-C11 117°; N12-C13-N14-H35 155° | 0.86
3: C1-C2-C5-N6 176°; C2-C5-N6-S7 -122°; C5-N6-S7-O8 -178°; N6-S7-C10-C11 100°; N12-C13-N14-H35 17° | 3.32
4: C1-C2-C5-N6 -175°; C2-C5-N6-S7 -154°; C5-N6-S7-O8 -40°; N6-S7-C10-C11 -117°; N12-C13-N14-H35 -17° | 3.58
5: C1-C2-C5-N6 176°; C2-C5-N6-S7 -123°; C5-N6-S7-O8 -176°; N6-S7-C10-C11 -93°; N12-C13-N14-H35 -154° | 4.35

CC(C)(C)[C@]1(O)C[C@H]1NO

1: C1-C2-C5-O6 -60°; C2-C5-O6-H20 157°; C7-C8-N9-O10 170°; C8-N9-O10-H25 -115° | 0.00
2: C1-C2-C5-O6 -57°; C2-C5-O6-H20 86°; C7-C8-N9-O10 134°; C8-N9-O10-H25 128°; hydrogen bond O6-H···O10 2.27 Å | 0.72
3: C1-C2-C5-O6 54°; C2-C5-O6-H20 153°; C7-C8-N9-O10 -81°; C8-N9-O10-H25 119° | 4.79

CC(C)(C)[C@]1(O)C[C@@H]1NO

1: C1-C2-C5-O6 -58°; C2-C5-O6-H20 74°; C7-C8-N9-O10 -140°; C8-N9-O10-H25 -126° | 0.00
2: C1-C2-C5-O6 175°; C2-C5-O6-H20 76°; C7-C8-N9-O10 -162°; C8-N9-O10-H25 127° | 0.22
3: C1-C2-C5-O6 -70°; C2-C5-O6-H20 -73°; C7-C8-N9-O10 88°; C8-N9-O10-H25 -120° | 0.62
4: C1-C2-C5-O6 44°; C2-C5-O6-H20 71°; C7-C8-N9-O10 87°; C8-N9-O10-H25 -120° | 3.61

CC(C)(C)[C@]1(OC(=O)Oc2nnno2)CC[C@H]1CN

1: C1-C2-C5-O6 -177°; C2-C5-O6-C7 -94°; C5-O6-C7-O8 2°; O6-C7-O9-C10 -18°; C7-O9-C10-N11 -33° | 0.00
2: C1-C2-C5-O6 -175°; C2-C5-O6-C7 -115°; C5-O6-C7-O8 20°; O6-C7-O9-C10 180°; C7-O9-C10-N11 -110° | 0.95
3: C1-C2-C5-O6 -177°; C2-C5-O6-C7 -95°; C5-O6-C7-O8 2°; O6-C7-O9-C10 -176°; C7-O9-C10-N11 -111° | 1.83
4: C1-C2-C5-O6 63°; C2-C5-O6-C7 -96°; C5-O6-C7-O8 1°; O6-C7-O9-C10 -5°; C7-O9-C10-N11 105° | 5.71
5: C1-C2-C5-O6 -177°; C2-C5-O6-C7 -93°; C5-O6-C7-O8 1°; O6-C7-O9-C10 -176°; C7-O9-C10-N11 -111° | 7.15

CC(C)(C)[C@]1(OC(=O)Oc2nnno2)CC[C@@H]1CN

1: C1-C2-C5-O6 53°; C2-C5-O6-C7 100°; C5-O6-C7-O8 -14°; O6-C7-O9-C10 -40°; C7-O9-C10-N11 -32° | 0.00
2: C1-C2-C5-O6 55°; C2-C5-O6-C7 96°; C5-O6-C7-O8 1°; O6-C7-O9-C10 51°; C7-O9-C10-N11 23° | 0.01
3: C1-C2-C5-O6 -61°; C2-C5-O6-C7 -172°; C5-O6-C7-O8 0°; O6-C7-O9-C10 178°; C7-O9-C10-N11 109° | 2.29
4: C1-C2-C5-O6 -57°; C2-C5-O6-C7 -94°; C5-O6-C7-O8 0°; O6-C7-O9-C10 -167°; C7-O9-C10-N11 63° | 2.80
5: C1-C2-C5-O6 -180°; C2-C5-O6-C7 -95°; C5-O6-C7-O8 -2°; O6-C7-O9-C10 -45°; C7-O9-C10-N11 -28° | 4.07

CC(C)(C)C1(OC(F)(F)F)CCCC1

1: C1-C2-C5-O6 -62°; C2-C5-O6-C7 -163°; C5-O6-C7-F8 -40° | 0.00
2: C1-C2-C5-O6 176°; C2-C5-O6-C7 116°; C5-O6-C7-F8 63° | 1.33
3: C1-C2-C5-O6 -162°; C2-C5-O6-C7 -73°; C5-O6-C7-F8 -152° | 10.88
4: C1-C2-C5-O6 -60°; C2-C5-O6-C7 145°; C5-O6-C7-F8 54° | 11.35